Calculated enthalpies of homolysis of C=CC(OC(=O)CF)c1ccc(OC)cc1 (isolated molecules, 298.15 K, ±0.03 eV)

bond	radicals formed	enthalpy of homolysis (eV)
C-H	C=CC(OC(=O)CF)c1[c]cc(OC)cc1 + hydrogen atom ([H])	4.911
C-H	C=CC(OC(=O)CF)c1c[c]c(OC)cc1 + hydrogen atom ([H])	4.886
C-H	[CH]=CC(OC(=O)CF)c1ccc(OC)cc1 + hydrogen atom ([H])	4.861
C-H	C=[C]C(OC(=O)CF)c1ccc(OC)cc1 + hydrogen atom ([H])	4.754
C-F	[CH2]C(=O)OC(C=C)c1ccc(OC)cc1 + fluorine atom ([F])	4.534
C-O	C=CC(OC(=O)CF)c1cc[c]cc1 + methoxy radical (C[O])	4.436
C-O	C=CC([O])c1ccc(OC)cc1 + O=[C]CF	4.349
C-H	[CH2]Oc1ccc(C(C=C)OC(=O)CF)cc1 + hydrogen atom ([H])	4.240
C-H	C=CC(OC(=O)[CH]F)c1ccc(OC)cc1 + hydrogen atom ([H])	4.055
C-C	C=CC(O[C]=O)c1ccc(OC)cc1 + [CH2]F	3.924
C-C	C=C[CH]OC(=O)CF + COc1cc[c]cc1	3.845
C-C	vinyl radical ([CH]=C) + COc1ccc([CH]OC(=O)CF)cc1	3.822
C-H	C=C[C](OC(=O)CF)c1ccc(OC)cc1 + hydrogen atom ([H])	3.480
C-O	C=C[CH]c1ccc(OC)cc1 + [O]C(=O)CF	3.025
C-O	C=CC(OC(=O)CF)c1ccc([O])cc1 + methyl radical ([CH3])	2.843